## Electron affinities of radicals (calculated, isolated molecules, 298.15 K, from a machine-learned potential, ±0.5 kcal/mol)

| radical | anion | electron affinity (kcal/mol) |
| --- | --- | --- |
| [C]#CCC#CCC(C)C | [C-]#CCC#CCC(C)C | 70.2 |
| [CH2]S(=O)C=CCCl | [CH2-]S(=O)C=CCCl | 48.0 |
| CC(C)c1cc(Cl)nc([O])n1 | CC(C)c1cc(Cl)nc([O-])n1 | 83.0 |